Computed bond dissociation enthalpies (isolated molecules, 298.15 K, machine-learned potential, ±2 kJ/mol)

ON=Cc1c[nH]cn1

bond: radicals formed, bond dissociation enthalpy (kJ/mol)
N-O: [OH] (hydroxyl radical) + [N]=Cc1c[nH]cn1, 267.5
C-C: [CH]=NO + [c]1c[nH]cn1, 499.4
O-H: [O]N=Cc1c[nH]cn1 + [H] (hydrogen atom), 348.4
C-H: ON=[C]c1c[nH]cn1 + [H] (hydrogen atom), 452.4
C-H: ON=Cc1[c][nH]cn1 + [H] (hydrogen atom), 507.7
N-H: ON=CC1=C[N]C=N1 + [H] (hydrogen atom), 391.1
C-H: ON=Cc1c[nH][c]n1 + [H] (hydrogen atom), 490.0

CC(=O)CC(O)C(=O)CCO

C-C: [CH3] (methyl radical) + O=[C]CC(O)C(=O)CCO, 364.6
C-C: C[C]=O (acetyl radical) + [CH2]C(O)C(=O)CCO, 359.6
C-C: [CH2]C(C)=O + O=C([CH]O)CCO, 284.5
C-O: CC(=O)C[CH]C(=O)CCO + [OH] (hydroxyl radical), 375.0
C-C: CC(=O)C[CH]O + O=[C]CCO, 341.6
C-C: CC(=O)CC(O)[C]=O + [CH2]CO, 371.7
C-C: [CH2]C(=O)C(O)CC(C)=O + [CH2]O, 348.2
C-O: [CH2]CC(=O)C(O)CC(C)=O + [OH] (hydroxyl radical), 406.2
C-H: [CH2]C(=O)CC(O)C(=O)CCO + [H] (hydrogen atom), 404.2
C-H: CC(=O)[CH]C(O)C(=O)CCO + [H] (hydrogen atom), 393.4
C-H: CC(=O)C[C](O)C(=O)CCO + [H] (hydrogen atom), 339.8
O-H: CC(=O)CC([O])C(=O)CCO + [H] (hydrogen atom), 450.6
C-H: CC(=O)CC(O)C(=O)[CH]CO + [H] (hydrogen atom), 396.5
C-H: CC(=O)CC(O)C(=O)C[CH]O + [H] (hydrogen atom), 395.1
O-H: CC(=O)CC(O)C(=O)CC[O] + [H] (hydrogen atom), 452.1

CC(=O)CC=NCOC(C)=O

C-C: [CH3] (methyl radical) + CC(=O)OCN=CC[C]=O, 356.4
C-C: C[C]=O (acetyl radical) + [CH2]C=NCOC(C)=O, 303.9
C-C: [CH2]C(C)=O + [CH]=NCOC(C)=O, 358.7
C-N: CC(=O)CC=[N] + [CH2]OC(C)=O, 320.4
C-O: [CH2]N=CCC(C)=O + CC([O])=O, 328.1
C-O: CC(=O)CC=NC[O] + C[C]=O (acetyl radical), 410.0
C-C: CC(=O)CC=NCO[C]=O + [CH3] (methyl radical), 397.1
C-H: [CH2]C(=O)CC=NCOC(C)=O + [H] (hydrogen atom), 401.6
C-H: CC(=O)[CH]C=NCOC(C)=O + [H] (hydrogen atom), 359.8
C-H: CC(=O)C[C]=NCOC(C)=O + [H] (hydrogen atom), 409.4
C-H: CC(=O)CC=N[CH]OC(C)=O + [H] (hydrogen atom), 353.5
C-H: [CH2]C(=O)OCN=CCC(C)=O + [H] (hydrogen atom), 412.6